Geometry, computed (gas phase, Å, at the energy minimum)

27
C9H17N
H -0.691 2.308 1.396
H 2.747 0.364 -0.267
H -1.515 -0.789 -2.202
C 2.064 2.186 1.716
C -1.340 -1.297 -1.252
H -3.394 -2.142 -1.256
C -1.259 -2.790 -1.291
H 1.221 -1.398 -1.163
H 2.117 1.535 2.590
H -1.181 1.329 -0.810
H -2.564 -2.128 0.373
C 1.191 1.560 0.641
C -2.469 -2.110 -0.702
H -1.363 -3.284 -2.244
H -2.093 0.475 0.440
H 1.854 -0.447 1.020
C 1.753 0.225 0.164
H -0.224 0.728 2.025
N -0.499 -0.611 -0.317
C 0.839 -0.422 -0.863
C -1.086 0.666 0.068
H 1.663 3.147 2.039
H -0.571 -3.249 -0.596
H 3.080 2.347 1.356
H 1.157 2.236 -0.222
C -0.239 1.351 1.126
H 0.802 0.210 -1.769

Structure: CC1CCN(C2CC2)CC1

41
C18H17N5O
N -0.819 3.119 1.218
H 0.281 -0.256 -0.107
H -4.196 -4.533 -5.133
C 1.570 2.056 1.859
H 4.967 -1.089 2.186
H -5.056 -1.909 -2.089
C -1.991 -2.699 -3.333
N -0.650 -2.470 -3.206
H -2.168 1.294 -0.274
H 1.342 3.112 2.013
C -0.688 1.690 1.333
C -2.502 -1.149 -1.526
H -2.429 1.672 2.692
C -1.617 1.020 2.362
C -1.411 0.769 0.315
N -0.592 0.013 -0.539
O -2.060 0.046 1.401
C 4.669 -0.052 2.244
C 3.349 0.301 2.014
C -2.459 -3.610 -4.301
H 6.642 0.646 2.734
C -3.807 -3.839 -4.401
C 3.907 2.614 2.405
H 5.961 3.020 2.876
C -1.156 -0.904 -1.422
H -3.216 -0.692 -0.854
N 0.670 1.226 1.508
C 5.232 2.260 2.634
H -0.412 3.447 0.351
C -4.307 -2.385 -2.714
H 2.605 -0.448 1.782
H -1.748 -4.110 -4.943
C 2.959 1.641 2.091
H 3.603 3.651 2.469
C -2.942 -2.059 -2.515
N -4.738 -3.236 -3.615
C -0.277 -1.609 -2.296
C 5.614 0.926 2.554
H 0.789 -1.422 -2.208
H -1.794 3.386 1.220
H -1.123 0.563 3.216

Structure: N[C@@]1(/N=C/c2ccccc2)CO[C@@H]1Nc1cnc2ccncc2c1

41
C18H17N5O
H 0.259 -0.124 -1.619
C -3.232 -3.491 0.116
C 0.553 -1.586 0.444
C -4.066 -3.976 1.114
N 2.565 6.203 -0.308
H -0.277 -1.469 2.533
C 1.518 4.316 -2.113
C 2.248 4.994 0.091
H 2.641 7.504 -1.916
N 1.548 -2.508 0.955
N 1.001 3.422 -3.008
H -5.133 -4.019 0.952
H 0.290 1.530 -3.276
H 2.405 4.766 1.140
C -0.339 -0.992 1.557
O 0.400 0.246 1.513
H 2.116 0.059 0.357
C 1.719 3.987 -0.757
C 2.369 6.500 -1.621
H 2.084 -2.057 1.688
C 0.699 2.233 -2.556
H -4.167 -4.806 3.091
C -1.309 -3.869 1.525
C -1.852 -3.409 0.323
H 2.193 -2.747 0.212
C -1.031 -2.875 -0.785
N -0.003 -2.120 -0.774
C 1.863 5.614 -2.537
H 1.487 2.438 0.746
C -3.522 -4.417 2.316
N 0.486 0.514 -0.870
H -1.721 -4.739 3.437
H -0.238 -3.842 1.666
H -1.385 -3.154 -1.776
C -2.145 -4.374 2.512
C 1.378 2.696 -0.300
C 0.868 1.798 -1.209
H -3.650 -3.164 -0.828
H -1.380 -0.853 1.264
C 1.039 -0.119 0.273
H 1.720 5.889 -3.572

Structure: N[C@@]1(/N=C\c2ccccc2)CO[C@@H]1Nc1cnc2ccncc2c1

20
C7H10O3
H -0.236 -1.015 -2.653
H 1.800 -0.984 -1.470
C -2.365 0.434 -1.573
H 0.248 -1.313 1.110
H 1.442 1.953 2.725
C -1.643 -0.772 -0.986
H 1.976 -1.196 0.912
O -1.819 1.622 -1.295
H 1.521 0.209 3.104
C -0.272 -0.911 -1.575
H -2.255 -1.641 -1.220
C 1.033 -0.764 0.580
H -1.597 -0.657 0.098
O -3.351 0.341 -2.252
H -1.033 1.518 -0.729
H 2.776 0.941 2.122
C 1.710 0.972 2.349
C 0.881 -0.899 -0.905
C 0.937 0.662 1.100
O 0.247 1.499 0.558

Structure: CC(=O)C/C=C\CC(=O)O

33
C11H19NO2
C 1.298 -1.683 -0.524
H -2.318 0.300 -0.641
C 0.087 -1.621 -1.468
H -2.249 0.266 2.257
H 1.259 1.225 1.438
C 0.754 0.378 0.974
H -2.013 -2.035 -1.588
H -0.953 -1.657 1.244
C -1.212 -2.130 -0.851
C -0.486 0.956 0.297
C 2.723 1.964 -0.608
C 1.752 -0.348 0.062
C -1.642 -1.422 0.429
N -2.589 0.644 1.377
H -2.821 2.507 0.507
H -2.452 2.553 2.255
H 1.088 -2.368 0.302
H -2.617 -1.806 0.731
H 2.147 -2.100 -1.065
C 2.293 0.578 -1.025
H -0.049 -0.604 -1.836
H 3.313 1.931 0.308
O 2.406 0.209 -2.174
H 0.465 -0.280 1.795
H 1.846 2.580 -0.404
H -0.243 1.264 -0.724
H 2.628 -0.550 0.692
H 0.298 -2.216 -2.356
H -1.112 -3.197 -0.638
H 3.298 2.413 -1.411
C -1.782 0.083 0.288
O -0.858 2.125 1.040
C -2.256 2.039 1.318

Structure: CC(=O)[C@@H]1CCCC[C@H]2NCO[C@H]2C1